**Electron affinities of radicals (computed, gas phase, 298.15 K, ±0.4 kcal/mol)**

radical       anion          electron affinity (kcal/mol)
CC(=CCN)C[O]  CC(=CCN)C[O-]  50.6